Calculated bonds broken and formed (gas phase, 298.15 K, bond dissociation enthalpies in kcal/mol, machine-learned potential, ±0.6 kcal/mol):

CS(=O)(=O)C1CCC(C(=O)O)CC1 + ammonia (N) -> CS(N)(=O)=O + carboxycyclohexane (O=C(O)C1CCCCC1): ΔH 1.7 kcal/mol
  broken: S-C in CS(=O)(=O)C1CCC(C(=O)O)CC1 72.1, N-H in ammonia (N) 107.2
  formed: S-N in CS(N)(=O)=O 78.4, C-H in carboxycyclohexane (O=C(O)C1CCCCC1) 99.2

CCc1cccc(C(=O)OCc2ccccc2)c1 + chloromethane (CCl) -> methane (C) + CCc1ccc(Cl)c(C(=O)OCc2ccccc2)c1: ΔH -0.4 kcal/mol
  broken: H-C in CCc1cccc(C(=O)OCc2ccccc2)c1 113.9, C-Cl in chloromethane (CCl) 83.6
  formed: H-C in methane (C) 104.7, C-Cl in CCc1ccc(Cl)c(C(=O)OCc2ccccc2)c1 93.2

CCC(C)CC(C)C + chlorine (ClCl) -> chloromethane (CCl) + CCC(Cl)CC(C)C: ΔH -24.5 kcal/mol
  broken: C-C in CCC(C)CC(C)C 87.3, Cl-Cl in chlorine (ClCl) 57.8
  formed: C-Cl in chloromethane (CCl) 83.6, C-Cl in CCC(Cl)CC(C)C 86.0